Distorted molecules, calculated positions (Å) and forces (eV/Å, ±0.009). Atoms in the order of the SMILES, hydrogens last

# CC#C/C=N\C(C)=O

Energy above the relaxed shape: 0.152 eV

15
positions, forces
C -0.156 2.875 0.733 2.763 -0.659 -2.138
C -0.424 1.700 -0.086 0.047 -0.030 -0.054
C -0.631 0.724 -0.768 -0.002 -0.004 -0.005
C -0.867 -0.441 -1.566 -0.016 0.017 0.008
N -0.219 -1.535 -1.471 0.010 -0.023 -0.006
C 0.838 -1.638 -0.539 -0.008 -0.011 0.013
C 0.436 -2.273 0.762 0.022 0.026 -0.028
O 1.962 -1.309 -0.823 0.004 0.003 0.004
H 0.729 2.718 1.345 0.062 -0.007 -0.040
H 0.010 3.746 0.102 0.064 -0.015 -0.044
H -0.931 3.066 1.335 -2.931 0.721 2.279
H -1.661 -0.385 -2.302 0.001 0.002 -0.002
H -0.291 -1.633 1.262 -0.011 0.008 0.009
H -0.041 -3.232 0.574 -0.013 -0.023 -0.004
H 1.313 -2.401 1.388 0.009 -0.003 0.008

Bond to hydrogen, length, relaxed length, force on H away from its neighbour:
C1–H9 1.087 1.087 0.029
C1–H10 1.088 1.088 0.023
C1–H11 1.000 1.088 3.782
C4–H12 1.084 1.084 0.001
C7–H13 1.090 1.090 0.016
C7–H14 1.087 1.087 0.027
C7–H15 1.085 1.085 0.012

# CN(C)/C=C/OCCF

Energy above the relaxed shape: 0.355 eV

21
positions, forces
C -1.970 -0.356 2.063 -0.109 -1.741 -1.099
N -1.879 0.083 0.683 -0.192 -0.334 -0.167
C -2.709 -0.701 -0.220 1.189 0.026 -0.688
C -0.560 0.187 0.283 2.176 0.099 -1.448
C -0.023 -0.250 -0.908 -0.899 0.502 1.715
O 1.254 -0.057 -1.340 -0.196 -0.613 -1.196
C 2.160 0.588 -0.524 -2.352 0.829 2.690
C 3.462 0.692 -1.113 1.322 -0.187 -2.954
F 3.403 1.607 -2.202 0.126 -0.251 0.661
H -1.643 -1.416 2.154 0.014 0.430 0.091
H -2.982 -0.324 2.363 -1.141 0.146 0.405
H -1.397 0.242 2.707 0.840 0.878 0.691
H -3.694 -0.700 0.146 -1.261 -0.102 0.507
H -2.719 -0.218 -1.207 0.047 -0.116 0.272
H -2.368 -1.757 -0.368 -0.044 0.561 0.273
H 0.112 0.710 0.977 -0.523 -0.201 -0.193
H -0.616 -0.795 -1.622 0.155 0.027 -0.180
H 2.214 0.060 0.438 0.291 -0.172 -0.001
H 1.758 1.587 -0.236 0.345 -0.256 -0.347
H 3.756 -0.260 -1.603 0.006 0.439 0.629
H 4.213 1.057 -0.436 0.207 0.034 0.338

Bond to hydrogen, length, relaxed length, force on H away from its neighbour:
C1–H10 1.113 1.098 -0.398
C1–H11 1.056 1.089 1.213
C1–H12 1.049 1.088 1.383
C3–H13 1.051 1.087 1.359
C3–H14 1.099 1.090 -0.296
C3–H15 1.120 1.099 -0.579
C4–H16 1.099 1.080 -0.538
C5–H17 1.076 1.077 0.020
C7–H18 1.099 1.096 0.096
C7–H19 1.115 1.094 -0.444
C8–H20 1.110 1.089 -0.652
C8–H21 1.075 1.091 0.369

# C=CO[C@@H](/C=C/[Si](C)(C)C)N(C)C

Energy above the relaxed shape: 2.707 eV

34
positions, forces
C -0.081 1.415 -2.988 2.041 -5.633 2.815
C -1.183 1.538 -2.354 -3.728 -1.441 4.045
O -1.747 0.704 -1.320 1.206 0.542 -1.836
C -1.159 -0.621 -1.209 -0.783 0.986 0.854
C 0.077 -0.543 -0.279 -2.338 -6.656 -2.747
C 0.499 0.445 0.374 1.420 4.839 2.391
Si 1.998 0.468 1.513 -0.941 0.416 -0.703
C 2.839 -1.164 1.356 -3.477 -1.365 1.636
C 3.120 1.801 0.909 0.193 2.459 3.796
C 1.387 0.863 3.222 1.389 0.721 -0.106
N -2.228 -1.545 -0.814 5.359 1.137 2.966
C -2.746 -1.285 0.481 -0.206 1.314 1.951
C -3.198 -1.789 -1.690 1.380 3.702 -8.339
H 0.645 0.587 -2.759 -0.844 1.123 -0.517
H 0.122 2.131 -3.590 1.715 4.301 -4.124
H -1.875 2.334 -2.409 -0.336 0.873 -0.532
H -0.835 -0.893 -2.192 0.180 -0.433 -0.684
H 0.539 -1.582 -0.196 -0.372 1.323 -0.073
H -0.073 1.383 0.212 0.381 -0.419 0.258
H 2.103 -1.980 1.753 1.009 1.321 -0.626
H 3.063 -1.482 0.387 0.732 -0.203 -1.469
H 3.616 -1.212 2.039 1.956 -0.179 0.935
H 3.416 1.581 -0.047 0.869 -0.223 -2.416
H 2.614 2.844 0.971 0.789 -1.727 -0.311
H 4.054 1.887 1.603 -1.472 -0.205 -1.258
H 0.893 1.836 3.315 0.323 -0.149 -0.030
H 2.200 0.743 3.942 0.219 0.608 -0.009
H 0.736 0.132 3.556 -1.762 -1.493 0.413
H -3.334 -0.316 0.498 -0.030 -1.104 -0.037
H -3.328 -2.161 0.796 -0.142 0.506 0.051
H -1.972 -1.087 1.266 -0.276 -0.520 -0.901
H -3.848 -0.948 -1.979 -0.233 0.262 0.591
H -3.744 -2.554 -1.469 -3.210 -4.635 1.390
H -2.708 -1.975 -2.808 -1.010 -0.047 2.627

Bond to hydrogen, length, relaxed length, force on H away from its neighbour:
C1–H14 1.125 1.078 -1.477
C1–H15 0.957 1.077 6.174
C2–H16 1.056 1.081 0.906
C4–H17 1.070 1.096 0.793
C5–H18 1.140 1.087 -1.362
C6–H19 1.111 1.089 -0.588
C8–H20 1.168 1.090 -1.771
C8–H21 1.044 1.092 1.582
C8–H22 1.036 1.091 2.092
C9–H23 1.025 1.090 2.553
C9–H24 1.161 1.091 -1.912
C9–H25 1.167 1.091 -1.942
C10–H26 1.095 1.090 -0.281
C10–H27 1.093 1.091 0.090
C10–H28 1.034 1.092 2.298
C12–H29 1.134 1.096 -0.929
C12–H30 1.098 1.087 -0.314
C12–H31 1.120 1.087 -0.914
C13–H32 1.101 1.096 0.182
C13–H33 0.965 1.089 5.806
C13–H34 1.235 1.090 -2.772

# C=CCOCP(C)C

Energy above the relaxed shape: 0.994 eV

21
positions, forces
C 1.130 -0.320 -2.713 -1.231 0.745 3.381
C 0.011 0.380 -2.808 -0.686 0.446 2.210
C -0.881 0.764 -1.584 0.788 1.318 -3.555
O -0.322 0.310 -0.460 -0.140 -1.172 2.837
C -1.192 0.572 0.639 2.371 1.874 1.979
P -0.524 -0.093 2.290 1.062 -0.163 -1.469
C 1.213 0.563 2.114 0.577 -2.516 1.492
C -0.168 -1.841 1.748 -0.477 2.098 -2.608
H 1.691 -0.496 -3.513 2.082 -0.756 -3.310
H 1.584 -0.595 -1.763 -0.502 -0.121 -0.067
H -0.279 0.765 -3.745 -0.575 0.269 -0.995
H -1.027 1.863 -1.523 0.277 -0.126 -0.285
H -1.864 0.394 -1.765 -0.973 -0.683 -0.074
H -2.152 0.125 0.628 -1.211 -0.257 -0.947
H -1.229 1.724 0.813 -0.384 -1.783 -0.446
H 1.137 1.599 2.234 0.299 1.629 0.081
H 1.825 0.119 2.989 -0.914 0.845 -1.270
H 1.721 0.266 1.189 -0.392 0.221 0.141
H -1.105 -2.334 1.700 -0.912 -0.625 -0.485
H 0.413 -1.896 0.777 -0.872 0.125 1.082
H 0.348 -2.307 2.483 1.816 -1.366 2.308

Bond to hydrogen, length, relaxed length, force on H away from its neighbour:
C1–H9 0.993 1.079 3.978
C1–H10 1.088 1.080 -0.237
C2–H11 1.054 1.084 1.141
C3–H12 1.110 1.098 -0.177
C3–H13 1.066 1.098 1.147
C5–H14 1.059 1.098 1.216
C5–H15 1.166 1.097 -1.817
C7–H16 1.046 1.091 1.601
C7–H17 1.156 1.090 -1.769
C7–H18 1.096 1.089 -0.360
C8–H19 1.060 1.090 1.119
C8–H20 1.133 1.088 -1.381
C8–H21 1.012 1.089 3.232

# O=CCOC(=O)/C=C/C(=O)O

Energy above the relaxed shape: 10.722 eV

17
positions, forces
O 1.805 0.555 2.872 -2.196 -1.287 0.094
C 2.170 1.290 2.022 6.496 2.490 2.545
C 2.582 1.037 0.634 -7.914 1.841 -4.083
O 1.675 -0.151 0.052 0.808 3.332 -0.105
C 0.356 0.444 -0.304 8.848 -7.435 1.468
O 0.137 1.447 0.071 -3.691 11.859 2.399
C -0.307 -0.664 -0.535 -9.755 -3.896 -3.071
C -1.685 -0.640 -0.717 0.801 6.881 1.809
C -2.557 -1.667 -1.092 1.172 -9.351 -2.372
O -2.182 -2.860 -1.384 1.558 2.836 1.297
O -3.799 -1.567 -1.285 25.984 30.252 7.302
H 3.016 2.192 2.561 -2.496 -1.105 -1.836
H 2.213 2.121 -0.111 1.476 -3.276 2.448
H 3.411 0.631 0.256 4.097 -0.832 -0.040
H -0.027 -1.618 -0.579 2.564 -3.232 -0.316
H -2.175 0.495 -0.483 1.061 -3.282 -0.958
H -4.330 -1.993 -1.399 -28.814 -25.798 -6.580

Bond to hydrogen, length, relaxed length, force on H away from its neighbour:
C2–H12 1.349 1.104 -3.038
C3–H13 1.366 1.091 -4.333
C3–H14 0.997 1.089 3.759
C7–H15 0.995 1.080 3.833
C8–H16 1.258 1.080 -3.552
O11–H17 0.690 0.967 39.175

# N#C[C@@H]1O[C@H]1Cl

Energy above the relaxed shape: 2.512 eV

8
positions, forces
N 2.103 0.659 -1.674 -5.013 -4.115 6.018
C 1.344 0.082 -0.813 10.309 7.500 -11.796
C 0.454 -0.340 -0.019 -8.913 -2.224 5.001
O -1.137 -0.653 -0.536 2.365 1.260 0.704
C -0.853 0.368 0.426 2.111 -8.209 0.358
Cl -1.470 -0.063 1.975 -0.036 0.652 0.385
H 0.648 -1.181 0.558 0.374 -1.309 1.159
H -0.975 1.220 0.020 -1.197 6.444 -1.828

Bond to hydrogen, length, relaxed length, force on H away from its neighbour:
C3–H7 1.038 1.081 1.774
C5–H8 0.952 1.080 6.703